**Enthalpies of isomers (calculated, isolated molecules, 298.15 K, from a machine-learned potential, ±3 kJ/mol)**

C10H6F3N3O

| isomer | enthalpy above the lowest of these (kJ/mol) |
| --- | --- |
| FC(F)(F)Oc1nccc(-c2ccncc2)n1 | 0.0 |
| FC(F)(F)c1ccc(Oc2cncnc2)cn1 | 85.0 |
| CC(=O)c1c(C(F)(F)F)cnc2ccnnc12 | 119.0 |
| Cc1nnc(C=O)c2cncc(C(F)(F)F)c12 | 138.3 |
| FC(F)(F)c1ccc(Oc2cnnnc2)cc1 | 226.6 |
| C#Cc1cnc2cn[nH]c2c1OCC(F)(F)F | 249.2 |

C12H25OP

| isomer | enthalpy above the lowest of these (kJ/mol) |
| --- | --- |
| C[C@@H]1CCC[C@H](C[C@@H](C)P(C)C)CO1 | 0.0 |
| CP(C)CC(C)(C)[C@H]1C[C@@H](CCO)C1 | 46.7 |